Conformers (computed, gas phase, atoms numbered as in the SMILES, hydrogens last, ±0.1 kcal/mol)

**CC[C@H]1CS[C@H]2CCS[C@@]2(C)[C@@]1(F)Br**

| conformer | shape | energy above the lowest (kcal/mol) |
| --- | --- | --- |
| 1 | C1-C2-C3-C4 75°; C2 on C3 equatorial; C7 on C6 axial; S9 on C10 equatorial; C11 on C10 axial; F13 on C12 equatorial; Br14 on C12 axial | 0.00 |
| 2 | C1-C2-C3-C4 73°; C2 on C3 axial; C7 on C6 equatorial; S9 on C10 axial; C11 on C10 equatorial; F13 on C12 axial; Br14 on C12 equatorial | 0.10 |
| 3 | C1-C2-C3-C4 177°; C2 on C3 equatorial; C7 on C6 axial; S9 on C10 equatorial; C11 on C10 axial; F13 on C12 equatorial; Br14 on C12 axial | 1.23 |
| 4 | C1-C2-C3-C4 -28°; C2 on C3 equatorial; C7 on C6 axial; S9 on C10 equatorial; C11 on C10 axial; F13 on C12 equatorial; Br14 on C12 axial | 3.15 |
| 5 | C1-C2-C3-C4 168°; C2 on C3 axial; C7 on C6 equatorial; S9 on C10 axial; C11 on C10 equatorial; F13 on C12 axial; Br14 on C12 equatorial | 3.27 |

**CC(C)(C)/N=C/C=C/c1ccco1**

| conformer | shape | energy above the lowest (kcal/mol) |
| --- | --- | --- |
| 1 | C1-C2-N5-C6 -61°; N5-C6-C7-C8 -180°; C7-C8-C9-C10 180° | 0.00 |
| 2 | C1-C2-N5-C6 -61°; N5-C6-C7-C8 180°; C7-C8-C9-C10 0° | 0.94 |
| 3 | C1-C2-N5-C6 61°; N5-C6-C7-C8 0°; C7-C8-C9-C10 -180° | 2.14 |
| 4 | C1-C2-N5-C6 179°; N5-C6-C7-C8 0°; C7-C8-C9-C10 0° | 3.72 |